# Calculated bond dissociation enthalpy by substituent (gas phase, 298.15 K, machine-learned potential, ±0.02 eV)

substituent,molecule,product,bond dissociation enthalpy (eV)
methylthio,CSCOC(=O)COC(C)=O,CSC[O] + CC(=O)OC[C]=O,4.246
hydroxy,CC(=O)OCC(=O)OCO,CC(=O)OC[C]=O + [O]CO,4.294
acetyl,CC(=O)COC(=O)COC(C)=O,CC(=O)C[O] + CC(=O)OC[C]=O,4.332
tert-butyl,CC(=O)OCC(=O)OCC(C)(C)C,CC(=O)OC[C]=O + CC(C)(C)C[O],4.343
aminomethyl,CC(=O)OCC(=O)OCCN,CC(=O)OC[C]=O + NCC[O],4.345
formyl,CC(=O)OCC(=O)OCC=O,CC(=O)OC[C]=O + [O]CC=O,4.348
isopropyl,CC(=O)OCC(=O)OCC(C)C,CC(=O)OC[C]=O + CC(C)C[O],4.348
methyl,CCOC(=O)COC(C)=O,CC[O] + CC(=O)OC[C]=O,4.361
dimethylamino,CC(=O)OCC(=O)OCN(C)C,CC(=O)OC[C]=O + CN(C)C[O],4.374
benzyl,CC(=O)OCC(=O)OCCc1ccccc1,CC(=O)OC[C]=O + [O]CCc1ccccc1,4.391
methylsulfonyl,CC(=O)OCC(=O)OCS(C)(=O)=O,CC(=O)OC[C]=O + CS(=O)(=O)C[O],4.415
hydroxymethyl,CC(=O)OCC(=O)OCCO,CC(=O)OC[C]=O + [O]CCO,4.417